## Geometry, calculated (gas phase, Å, at the energy minimum)

### CO[C@@H]1C[C@@H](C#N)[C@@](S)(C(=O)n2cccc2)C1, C12H14N2O2S

Rotational constants (GHz): 0.844, 0.298, 0.273

31
CO[C@@H]1C[C@@H](C#N)[C@@](S)(C(=O)n2cccc2)C1
C -0.4535 0.4433 1.1247
C 1.6251 -0.0558 0.0527
H 0.5954 -2.4083 0.4420
O 0.5495 1.0218 -2.1966
C 0.1169 -0.1819 -0.1807
H 0.5432 0.5516 3.0716
O 2.1868 -1.7191 1.7875
H 3.7210 -3.0313 1.7588
N -0.2664 3.0579 1.0026
C -0.3683 1.9070 1.0587
H -4.8736 0.2722 -1.5058
C 1.8372 -0.3633 1.5414
C -0.2825 0.5453 -1.4649
C 3.5483 -1.9874 1.5159
H 0.0946 -1.0741 2.5566
H 2.6195 0.2774 1.9567
C 0.4781 -0.1145 2.2157
H -1.4912 0.1735 1.3001
H 3.7945 -1.8198 0.4648
H 4.1951 -1.3594 2.1340
H -2.6375 -0.5755 -0.3038
H -1.3805 1.9883 -3.4175
C -3.4494 1.4029 -2.8308
H -4.0872 1.9185 -3.5266
S -0.3844 -1.9401 -0.3451
N -1.6409 0.6749 -1.7559
H 1.9113 0.9742 -0.1603
H 2.2006 -0.6994 -0.6073
C -3.8648 0.5448 -1.7614
C -2.7460 0.1155 -1.1174
C -2.0911 1.4608 -2.8098

### CO[C@@H]1C[C@@H](C#N)[C@](S)(C(=O)n2cccc2)C1, C12H14N2O2S

Rotational constants (GHz): 0.613, 0.329, 0.274

31
CO[C@@H]1C[C@@H](C#N)[C@](S)(C(=O)n2cccc2)C1
H -1.9700 2.3293 0.4581
O 1.1774 -1.6014 -1.3906
C 1.3930 1.2693 -2.4778
C 0.2882 0.9446 -1.5845
H 1.5082 -3.6901 -0.1255
H -1.0125 -0.1995 1.0217
C 1.5844 -3.6316 2.1007
H -0.0125 2.9594 -0.8670
N 2.2721 1.5584 -3.1715
H 1.4931 -2.4988 4.0432
N 1.2535 -1.8126 0.8585
H -4.2637 0.5537 -1.5316
O -2.4559 0.6613 -0.6453
H -1.1803 2.4813 -2.1064
C 1.0719 -1.0715 -0.3095
C -0.5136 0.7141 0.7054
H -0.2135 1.2596 1.5992
C -3.5672 1.3230 -1.2132
C 1.4413 -2.4997 2.9686
H 1.1325 -0.3722 2.4589
C 1.2402 -1.4035 2.1888
C 1.4699 -3.1861 0.8215
C -0.6117 2.1320 -1.2482
C -1.4800 1.5524 -0.1361
S 2.1301 1.3446 0.4876
H 1.7521 -4.6521 2.3961
H 3.0015 1.0668 -0.4922
C 0.7197 0.4090 -0.1940
H -0.3076 0.1656 -2.0604
H -4.0526 1.9676 -0.4750
H -3.2882 1.9272 -2.0795

### CO[C@@H]1C[C@H](C#N)[C@](S)(C(=O)n2cccc2)C1, C12H14N2O2S

Rotational constants (GHz): 0.636, 0.394, 0.335

31
CO[C@@H]1C[C@H](C#N)[C@](S)(C(=O)n2cccc2)C1
N -2.3900 -3.7504 -0.7875
C 1.1312 -0.4117 -1.0197
H 0.2122 -2.6299 -1.9314
C -0.9263 -0.8264 -2.2711
C -0.9511 1.1585 2.3010
H 1.6734 0.3013 -0.4072
H 0.6082 0.6494 -2.8543
H 0.2345 -3.3811 1.0557
H 0.7424 2.7725 -1.9601
H -0.4616 3.2391 -0.7369
H 0.9430 2.2772 -0.2584
H -0.9427 -1.0991 -3.3230
C -0.6899 -0.6722 0.7303
C -0.1552 1.9412 3.0800
H 1.8567 -0.9839 -1.6018
H -0.4883 2.7617 3.6905
C 0.2637 -1.3980 -0.2245
S 1.2690 -2.6270 0.6567
C 0.2164 2.4533 -1.0556
O -1.8826 -0.8314 0.6642
C -1.5961 -2.9452 -1.0301
N -0.1487 0.2230 1.6621
H -1.9070 -0.4525 -1.9889
H 2.0655 1.8503 3.4292
C 1.1893 1.4714 2.9328
H -2.0069 1.1701 2.1057
C 1.1687 0.4252 2.0600
O -0.5775 1.3116 -1.3113
C -0.5224 -2.0258 -1.3946
H 1.9549 -0.2325 1.7452
C 0.1171 0.2614 -1.9568

### CO[C@@H]1C[C@@H](C(=O)Br)S[C@]1(O)[C@@](C)(C#N)NOC=O, C10H13BrN2O5S

Rotational constants (GHz): 0.406, 0.203, 0.170

32
CO[C@@H]1C[C@@H](C(=O)Br)S[C@]1(O)[C@@](C)(C#N)NOC=O
O 1.0001 0.9989 -2.8875
H 1.1906 -2.7455 -2.0055
Br -1.8501 4.4060 1.1442
C -1.1084 1.6334 1.3811
C 1.0275 -2.1961 -1.0791
N -1.7804 -1.0510 -2.6695
O -0.0308 3.2265 2.8477
H 1.5372 -0.8288 -3.1263
H 0.4720 -1.3861 1.4897
O 2.6596 2.0755 -1.7562
H -1.0253 0.1525 2.9597
H -2.2240 -1.6813 2.4995
H -1.2282 -2.9401 1.7362
H 0.5418 0.8242 2.5002
C -0.2001 -0.6139 1.1005
H 1.3755 2.9330 -3.0832
C -0.4208 0.4903 2.1193
O -1.4049 -1.1835 0.6499
C 0.5001 -0.7933 -1.3896
S -0.5003 1.6081 -0.3472
H 0.2950 -2.7402 -0.4902
C 1.7536 2.0678 -2.5348
H 2.2677 0.7900 -0.3521
C -0.8173 -0.9015 -2.0470
O 1.7879 0.3004 0.3355
C -1.9435 -2.1343 1.5461
C 0.4827 0.0706 -0.0905
H -2.8306 -2.5420 1.0719
C -0.7971 2.9814 1.9832
H 1.9650 -2.1124 -0.5362
N 1.4950 -0.2249 -2.3114
H -2.1895 1.5162 1.3417